A distorted molecule: calculated positions (Å), displacements from the relaxed shape (Å), forces (kJ/mol/Å, ±0.9) and work on the way back, half of force times distance (kJ/mol); atoms in the order of the SMILES, hydrogens last

## C=CC/C=C/C=C\C=C\[C@H]1CO1

atom	x (Å)	y (Å)	z (Å)	dx (Å)	dy (Å)	dz (Å)	Fx (kJ/mol/Å)	Fy (kJ/mol/Å)	Fz (kJ/mol/Å)	work (kJ/mol)
C1	-2.902	-1.641	-4.547	-0.008	0.004	-0.006	107.4	86.5	73.0	0.5
C2	-2.006	-1.118	-3.642	-0.017	0.025	0.062	-151.5	-30.2	-214.9	5.8
C3	-1.480	-1.893	-2.477	-0.049	-0.014	0.043	327.1	-21.6	-185.9	11.9
C4	-1.794	-1.212	-1.246	0.019	0.005	-0.015	-9.2	100.8	283.0	2.0
C5	-0.851	-0.665	-0.387	0.092	0.004	-0.018	-432.9	7.4	72.8	20.6
C6	-1.356	-0.003	0.896	0.000	0.022	0.034	255.3	-27.9	-134.6	2.6
C7	-0.529	0.617	1.788	0.018	0.063	0.015	-89.4	-75.7	-68.3	3.7
C8	0.931	0.699	1.705	0.034	0.053	0.010	-314.3	-333.1	-486.2	16.6
C9	1.615	1.207	2.620	-0.029	-0.039	-0.014	307.8	401.6	521.9	15.9
C10	3.072	1.400	2.533	-0.034	0.046	-0.014	120.1	-67.9	159.8	4.7
C11	3.861	2.465	3.229	0.034	0.010	0.038	-208.6	-242.0	0.7	4.7
O12	3.838	1.109	3.895	0.010	-0.047	0.121	-52.2	212.8	-273.4	21.8
H13	-3.247	-2.675	-4.459	0.027	-0.024	-0.041	6.6	40.3	-3.7	0.3
H14	-3.251	-1.036	-5.405	0.023	0.033	-0.033	19.7	-48.8	65.6	1.7
H15	-1.686	-0.063	-3.820	-0.056	0.067	0.028	-10.1	-94.7	48.7	2.2
H16	-1.781	-2.926	-2.502	0.024	-0.020	0.034	-65.5	-31.9	-3.2	0.5
H17	-0.306	-2.006	-2.626	0.035	-0.081	-0.038	-198.9	48.6	45.0	6.3
H18	-2.921	-1.177	-1.024	-0.046	-0.007	-0.015	178.0	18.2	-1.1	4.1
H19	0.172	-0.704	-0.617	0.057	0.010	-0.015	108.6	-6.4	-23.4	-3.2
H20	-2.407	-0.034	1.073	0.016	-0.017	0.019	-50.2	-2.5	3.2	0.3
H21	-1.040	1.018	2.661	-0.038	0.021	0.010	44.0	16.0	3.5	0.7
H22	1.463	0.198	0.844	0.066	-0.015	0.008	-77.6	67.3	82.6	2.7
H23	1.095	1.702	3.489	-0.084	0.024	-0.025	68.1	-60.4	-77.0	2.6
H24	3.517	0.905	1.649	-0.050	0.023	-0.037	3.6	28.6	73.0	1.1
H25	3.278	3.229	3.715	0.016	0.027	-0.021	10.8	7.3	36.2	0.2
H26	4.730	2.776	2.713	-0.047	-0.002	-0.070	103.2	7.9	2.7	2.5

Sum of the work: 132.8 kJ/mol. Energy above the relaxed shape: 136.2 kJ/mol